## Calculated tautomers (isolated molecules, 298.15 K, machine-learned potential, ±0.02 eV)

tautomer A: tautomer B; ΔH (A to B) (eV); ΔG (A to B) (eV)
- CC(=O)C(O)(O)CBr: C=C(O)C(O)(O)CBr; 0.528; 0.564
- CC(=O)C(O)(O)CC(F)F: C=C(O)C(O)(O)CC(F)F; 0.564; 0.594
- CC(=O)C(O)(O)CS(C)=O: C=C(O)C(O)(O)CS(C)=O; 0.404; 0.462
- CC(=O)CC(O)(O)CNC(C)=O: CC(O)=CC(O)(O)CN=C(C)O; 1.015; 1.011
- CC(=O)CC(O)(O)CNC(C)=O: CC(=O)NCC(O)(O)C=C(C)O; 0.323; 0.339
- CC(=O)CC(O)(O)CNC(C)=O: C=C(O)CC(O)(O)CNC(C)=O; 0.411; 0.452
- CC(=O)CC(O)(O)CNC(C)=O: C=C(O)NCC(O)(O)CC(C)=O; 1.139; 1.149